Conformers (calculated, gas phase, atoms numbered as in the SMILES, hydrogens last, from a machine-learned potential, ±0.004 eV)

O=C[C@H](/C=C/c1ccncc1)C1CC1

conformer,shape,relative energy (eV)
1,O1-C2-C3-C4 -4°; C2-C3-C4-C5 -136°; C4-C5-C6-C7 -17°; C2-C3-C12-C13 -79°,0.000
2,O1-C2-C3-C4 -101°; C2-C3-C4-C5 -121°; C4-C5-C6-C7 2°; C2-C3-C12-C13 -84°,0.010
3,O1-C2-C3-C4 7°; C2-C3-C4-C5 132°; C4-C5-C6-C7 -163°; C2-C3-C12-C13 -83°,0.010
4,O1-C2-C3-C4 -123°; C2-C3-C4-C5 116°; C4-C5-C6-C7 -15°; C2-C3-C12-C13 -151°,0.023
5,O1-C2-C3-C4 114°; C2-C3-C4-C5 -24°; C4-C5-C6-C7 -15°; C2-C3-C12-C13 -83°,0.046

O=C[C@H](/C=C\c1ccncc1)C1CC1

conformer,shape,relative energy (eV)
1,O1-C2-C3-C4 -113°; C2-C3-C4-C5 103°; C4-C5-C6-C7 -38°; C2-C3-C12-C13 -82°,0.000
2,O1-C2-C3-C4 3°; C2-C3-C4-C5 140°; C4-C5-C6-C7 33°; C2-C3-C12-C13 151°,0.034
3,O1-C2-C3-C4 113°; C2-C3-C4-C5 111°; C4-C5-C6-C7 -46°; C2-C3-C12-C13 -90°,0.047
4,O1-C2-C3-C4 -119°; C2-C3-C4-C5 101°; C4-C5-C6-C7 -37°; C2-C3-C12-C13 39°,0.079

CCO[C@H]1O[C@@H](C(=O)OC)CCS1

conformer,shape,relative energy (eV)
1,C1-C2-O3-C4 -176°; C2-O3-C4-O5 169°; O5-C6-C7-O8 133°; C6-C7-O9-C10 177°; O3 on C4 axial; C7 on C6 axial,0.000
2,C1-C2-O3-C4 175°; C2-O3-C4-O5 65°; O5-C6-C7-O8 5°; C6-C7-O9-C10 180°; O3 on C4 equatorial; C7 on C6 equatorial,0.068
3,C1-C2-O3-C4 103°; C2-O3-C4-O5 -52°; O5-C6-C7-O8 13°; C6-C7-O9-C10 -179°; O3 on C4 equatorial; C7 on C6 equatorial,0.075
4,C1-C2-O3-C4 100°; C2-O3-C4-O5 -54°; O5-C6-C7-O8 -164°; C6-C7-O9-C10 178°; O3 on C4 equatorial; C7 on C6 equatorial,0.076
5,C1-C2-O3-C4 -172°; C2-O3-C4-O5 83°; O5-C6-C7-O8 -18°; C6-C7-O9-C10 176°,0.082

CC(=O)O/N=C(/C)c1nnn[nH]1

conformer,shape,relative energy (eV)
1,C1-C2-O4-N5 0°; C2-O4-N5-C6 -180°; N5-C6-C8-N9 180°,0.000
2,C1-C2-O4-N5 180°; C2-O4-N5-C6 180°; N5-C6-C8-N9 -180°,0.092
3,C1-C2-O4-N5 178°; C2-O4-N5-C6 177°; N5-C6-C8-N9 -179°,0.093